Isomers, computed (gas phase, 298.15 K)

C11H13FN6O4S (±0.3 kcal/mol):

| isomer | enthalpy above the lowest of these (kcal/mol) |
| --- | --- |
| N#C[C@H]1N[C@@]2(C(=O)Nc3nn[nH]c3S(=O)(=O)CCF)CCO[C@H]12 | 36.5 |
| N#C[C@H]1N[C@]2(C(=O)Nc3nn[nH]c3S(=O)(=O)CCF)CCO[C@H]12 | 0.9 |
| N#C[C@H]1N[C@@]2(C(=O)Nc3nn[nH]c3S(=O)(=O)CCF)CCO[C@@H]12 | 0.0 |

C13H12OS (±0.2 kcal/mol):

| isomer | enthalpy above the lowest of these (kcal/mol) |
| --- | --- |
| C(=C/[C@H]1C[C@H]1c1cccs1)/c1ccco1 | 1.8 |
| C(=C\[C@H]1C[C@@H]1c1cccs1)/c1ccco1 | 1.0 |
| C(=C/[C@H]1C[C@@H]1c1cccs1)/c1ccco1 | 1.0 |
| C(=C\[C@H]1C[C@H]1c1cccs1)/c1ccco1 | 0.0 |

C9H14O (±0.2 kcal/mol):

| isomer | enthalpy above the lowest of these (kcal/mol) |
| --- | --- |
| CC(=O)[C@H]1C[C@@H]2CCC[C@H]21 | 22.0 |
| CC(=O)[C@H]1C[C@H]2CCC[C@@H]21 | 21.3 |
| CC(=O)[C@H]1C[C@H]2CCC[C@H]21 | 0.4 |
| CC(=O)[C@H]1C[C@@H]2CCC[C@@H]21 | 0.0 |

C6H8BrNO (±0.19 kcal/mol):

| isomer | enthalpy above the lowest of these (kcal/mol) |
| --- | --- |
| C=CC/C=N\C(=O)CBr | 0.5 |
| C=CC/C=N/C(=O)CBr | 0.0 |

C5H10N2O (±0.18 kcal/mol):

| isomer | enthalpy above the lowest of these (kcal/mol) |
| --- | --- |
| C1N[C@H]2COC[C@@H]2N1 | 18.3 |
| C1N[C@@H]2COC[C@@H]2N1 | 0.0 |

C17H25NO2 (±0.9 kcal/mol):

| isomer | enthalpy above the lowest of these (kcal/mol) |
| --- | --- |
| C(#C[C@H]1CN[C@]23CCC[C@@H]2OO[C@H]13)C1CCCCCC1 | 116.7 |
| C#C[C@H]1CC[C@H](C#C[C@@H]2CCCCO2)CN[C@@H]1CCO | 94.9 |
| CO[C@H](Cc1cccc(CO)n1)[C@@H]1CCC[C@H]2CC[C@H]21 | 28.1 |
| CCOc1cccc(CC(=O)[C@H]2CCCCNCC2)c1 | 20.7 |
| CC(C)(C)[C@H]1C[C@@H](O)NC[C@@H]1C(=O)Cc1ccccc1 | 0.0 |

C6H11N3Si (±0.5 kcal/mol):

| isomer | enthalpy above the lowest of these (kcal/mol) |
| --- | --- |
| C[Si](C)(C)c1ccnnn1 | 40.3 |
| CN(C)c1ccnc([SiH3])n1 | 32.6 |
| C[Si](C)(C)c1nccnn1 | 25.8 |
| C[Si](C)(C)c1cncnn1 | 25.4 |
| C[Si](C)(C)c1cnncn1 | 25.4 |
| C[Si](C)(C)c1ncncn1 | 0.0 |

C10H16 (±0.5 kcal/mol):

| isomer | enthalpy above the lowest of these (kcal/mol) |
| --- | --- |
| C1CC1[C@H]1CC[C@@H]1C1CC1 | 47.7 |
| C#CC[C@H]1CC[C@@H]1C(C)C | 43.5 |
| C#C[C@H]1CC[C@@H]1C(C)(C)C | 41.9 |
| C=CC[C@H]1CC[C@@H]1C1CC1 | 41.8 |
| CC#C[C@H]1CC[C@@H]1C(C)C | 39.4 |
| C=C(C)[C@H]1CC[C@@H]1C1CC1 | 38.4 |
| C=CC[C@H]1CC[C@@H]1C(=C)C | 32.5 |
| C#CC[C@H]1CC[C@H](CC)C1 | 27.8 |
| C1CC([C@@H]2[C@H]3CCC[C@H]32)C1 | 25.9 |
| C=C[C@H]1CC[C@@H](C(=C)C)C1 | 15.2 |
| CC(C)C1=C[C@H]2CC[C@@H]1C2 | 4.5 |
| C=C[C@H]1C[C@@H]2CCC[C@H]1C2 | 0.0 |